Conformers, computed (gas phase, atoms numbered as in the SMILES, hydrogens last, ±0.1 kcal/mol):

F/C=C\OCCc1ccccc1

conformer: shape | ΔE (kcal/mol)
1: C2-C3-O4-C5 -4°; C3-O4-C5-C6 -77°; O4-C5-C6-C7 -180°; C5-C6-C7-C8 -85° | 0.00
2: C2-C3-O4-C5 0°; C3-O4-C5-C6 -180°; O4-C5-C6-C7 180°; C5-C6-C7-C8 -89° | 0.22
3: C2-C3-O4-C5 -7°; C3-O4-C5-C6 -175°; O4-C5-C6-C7 66°; C5-C6-C7-C8 -87° | 0.42
4: C2-C3-O4-C5 -165°; C3-O4-C5-C6 -177°; O4-C5-C6-C7 -178°; C5-C6-C7-C8 87° | 0.45
5: C2-C3-O4-C5 154°; C3-O4-C5-C6 -76°; O4-C5-C6-C7 -178°; C5-C6-C7-C8 87° | 0.54

O=C/N=C/C=C/c1ccncc1

1: O1-C2-N3-C4 44°; N3-C4-C5-C6 -180°; C5-C6-C7-C8 172° | 0.00
2: O1-C2-N3-C4 180°; N3-C4-C5-C6 0°; C5-C6-C7-C8 -177° | 3.24

O=C/N=C/C=C\c1ccncc1

1: O1-C2-N3-C4 -46°; N3-C4-C5-C6 173°; C5-C6-C7-C8 -41° | 0.00
2: O1-C2-N3-C4 180°; N3-C4-C5-C6 179°; C5-C6-C7-C8 90° | 2.50
3: O1-C2-N3-C4 -51°; N3-C4-C5-C6 -33°; C5-C6-C7-C8 -39° | 3.97
4: O1-C2-N3-C4 51°; N3-C4-C5-C6 29°; C5-C6-C7-C8 -139° | 3.97
5: O1-C2-N3-C4 48°; N3-C4-C5-C6 -21°; C5-C6-C7-C8 -141° | 4.17

O=C/N=C\C=C\c1ccncc1

1: O1-C2-N3-C4 -65°; N3-C4-C5-C6 -178°; C5-C6-C7-C8 7° | 0.00
2: O1-C2-N3-C4 -94°; N3-C4-C5-C6 31°; C5-C6-C7-C8 -174° | 3.16

CO[C@H]1C(=O)NC(=O)[C@H]1S

1: C1-O2-C3-C4 78°; C7-C9-S10-H17 -51° | 0.00
2: C1-O2-C3-C4 79°; C7-C9-S10-H17 75° | 0.50
3: C1-O2-C3-C4 78°; C7-C9-S10-H17 -65° | 0.66
4: C1-O2-C3-C4 78°; C7-C9-S10-H17 148° | 0.67

COC(=O)/C=N/CCC(=O)O

1: C1-O2-C3-O4 0°; O2-C3-C5-N6 5°; C5-N6-C7-C8 120°; N6-C7-C8-C9 -71°; C7-C8-C9-O10 -16° | 0.00
2: C1-O2-C3-O4 1°; O2-C3-C5-N6 -177°; C5-N6-C7-C8 118°; N6-C7-C8-C9 -71°; C7-C8-C9-O10 -15° | 0.55
3: C1-O2-C3-O4 0°; O2-C3-C5-N6 0°; C5-N6-C7-C8 -125°; N6-C7-C8-C9 -176°; C7-C8-C9-O10 2° | 0.82
4: C1-O2-C3-O4 0°; O2-C3-C5-N6 3°; C5-N6-C7-C8 131°; N6-C7-C8-C9 63°; C7-C8-C9-O10 140°; hydrogen bond O11-H···N6 1.85 Å | 1.08
5: C1-O2-C3-O4 -1°; O2-C3-C5-N6 -5°; C5-N6-C7-C8 -133°; N6-C7-C8-C9 -70°; C7-C8-C9-O10 -34° | 1.37